# Geometry, computed (gas phase, Å, at the energy minimum)

31
C14H13F3O
C -0.473 -2.042 2.546
O 0.389 2.556 -2.642
H -1.278 1.492 -3.250
H 2.401 -0.662 1.424
F 0.212 2.514 -4.862
H 1.737 -4.554 3.084
C 0.010 -3.286 2.934
C 2.218 -2.641 2.236
F 1.202 4.143 -3.855
H 0.656 0.950 1.386
C 0.380 -1.082 1.997
H -1.974 3.065 -1.374
F -0.945 3.946 -3.763
H -0.806 0.664 2.321
C 1.729 -1.397 1.848
C -1.631 1.456 -0.065
C -0.162 0.246 1.545
C -1.491 2.109 -1.217
H -1.523 -1.811 2.673
H 0.627 -0.117 -2.832
C 1.359 -3.589 2.779
H 0.362 -1.301 -0.742
C 0.215 3.270 -3.753
H -2.239 1.892 0.720
H 3.269 -2.867 2.116
H -1.776 -0.594 0.432
C -0.670 1.585 -2.348
H -0.664 -4.016 3.359
C -0.148 -0.358 -0.893
C 0.000 0.288 -2.048
C -0.986 0.142 0.242
SMILES: FC(F)(F)O[C@@H]1C=C[C@H](Cc2ccccc2)C=C1

26
C11H12O2S
C 2.837 0.591 0.881
C -0.283 1.922 -1.463
H 2.460 2.345 2.157
H -0.763 -1.745 2.031
C -1.645 -0.448 -0.339
H -2.466 0.098 -2.226
O 0.267 -3.459 -0.393
C -2.419 0.490 -1.206
S 0.813 0.566 2.429
C -1.040 -1.557 -0.775
H 3.734 0.903 0.368
H 0.610 -2.852 1.973
C 1.081 -0.823 1.452
C 2.197 -0.663 0.677
H 0.031 1.223 -2.238
C -0.196 -2.432 0.065
H 2.542 -1.417 -0.015
O -2.451 2.873 -1.186
H 0.212 1.610 -0.540
H 0.021 2.934 -1.713
C 0.145 -1.998 1.482
H -1.124 -1.870 -1.809
H -1.546 -0.158 0.702
C -1.775 1.874 -1.274
C 2.193 1.364 1.804
H -3.436 0.630 -0.843
SMILES: CC(=O)C/C=C/C(=O)Cc1cccs1

19
C8H8N2O
H -1.645 -1.441 -0.473
H -1.094 2.235 0.107
H -1.620 0.734 0.866
C 0.516 0.988 0.736
N 0.937 -0.419 0.704
H 3.845 -1.143 2.730
C -2.273 0.749 -1.808
H -0.205 0.883 -1.827
C 2.028 -0.730 1.445
H -0.680 -1.536 -1.932
N -3.305 0.954 -2.288
C -0.777 -1.017 -0.982
H 0.568 1.319 1.771
C -0.883 1.171 0.190
C -0.982 0.485 -1.170
H 1.227 1.584 0.159
C 0.435 -1.388 -0.154
C 2.994 -0.932 2.133
O 0.915 -2.496 -0.207
SMILES: C#CN1CC[C@H](C#N)CC1=O

37
C15H14N4O3S
N 2.550 -2.742 -4.254
C -0.039 0.770 -0.718
H -0.809 -1.287 -2.936
H 0.972 2.916 2.997
H 2.832 1.250 0.999
H 3.716 -0.058 -0.944
S 1.399 -4.366 -2.884
C -2.752 0.760 3.437
N 1.426 -2.876 -2.243
C 1.797 -0.205 -1.858
C 0.816 1.201 0.300
C -0.667 1.148 2.322
C -2.233 -0.001 -0.369
O 2.343 -0.845 -2.976
C -1.957 1.563 2.624
C 2.668 0.187 -0.861
H -1.308 0.407 -3.031
H -2.245 -0.692 -1.211
O 1.334 2.485 2.220
H -3.226 0.415 -0.226
H 0.765 -0.426 2.656
N -2.347 -0.401 3.954
C 2.081 -2.142 -3.111
H -3.763 1.061 3.679
C -0.449 -0.259 -3.001
H -2.348 2.486 2.218
C -1.098 -0.786 3.665
N 2.241 -3.994 -4.263
H -1.926 -0.532 0.533
C 0.436 0.089 -1.842
H -0.784 -1.730 4.092
H -0.343 2.817 1.050
H 0.101 -0.160 -3.935
C 2.171 0.908 0.218
O -1.368 1.108 -0.618
C -0.230 -0.058 2.864
C 0.244 1.988 1.455
SMILES: COc1c([C@H](O)c2ccncc2)ccc(Oc2nnsn2)c1C

29
C10H18O
H -0.946 -2.506 -2.179
C -2.943 -0.519 -1.557
H 0.343 -2.016 -3.273
H -3.066 -1.464 -2.065
H 2.318 -1.497 2.346
H -0.130 0.378 -2.833
H -1.830 0.456 1.413
H 2.219 0.707 3.709
H -1.422 2.238 -1.562
H -1.335 -1.670 -3.682
H -3.816 -0.101 -1.073
H 3.363 1.422 2.571
H 0.248 -0.452 -1.353
C 2.304 1.248 2.765
O -0.596 1.492 0.103
C -0.504 -0.387 -2.144
C 1.670 0.442 1.632
H 1.984 -1.453 0.615
H -2.606 1.713 -0.350
H 1.810 2.211 2.882
C -1.774 0.123 -1.526
H 3.462 -0.720 1.251
C 2.402 -0.885 1.446
C -0.794 0.674 1.178
C -0.620 -1.721 -2.861
H -0.042 -0.395 2.773
C 0.217 0.202 1.906
H 1.749 1.019 0.709
C -1.663 1.457 -0.841
SMILES: C=C(CC)CO/C=C\C(C)C